# Calculated reaction energies (isolated molecules, 298.15 K, from a machine-learned potential, ±3 kJ/mol)

| reaction | type | heat of reaction (kJ/mol) | ΔG (kJ/mol) |
| --- | --- | --- | --- |
| Clc1csc(Cl)n1 + nitric acid (O[N+](=O)[O-]) = O=[N+]([O-])c1sc(Cl)nc1Cl + water (O) | nitration of the aromatic ring with nitric acid | -83.7 | -78.3 |
| Clc1csc(Cl)n1 + chlorine (ClCl) = Clc1nc(Cl)c(Cl)s1 + hydrogen chloride (Cl) | chlorination of the aromatic ring | -98.2 | -96.6 |